## Conformers of CSCSSCc1ccccc1, calculated (isolated molecules, atoms numbered as in the SMILES, hydrogens last, machine-learned potential, ±0.4 kJ/mol)

| conformer | shape | ΔE (kJ/mol) |
| --- | --- | --- |
| 1 | C1-S2-C3-S4 78°; S2-C3-S4-S5 -178°; C3-S4-S5-C6 91°; S4-S5-C6-C7 -61°; S5-C6-C7-C8 107° | 0.0 |
| 2 | C1-S2-C3-S4 74°; S2-C3-S4-S5 -167°; C3-S4-S5-C6 -89°; S4-S5-C6-C7 57°; S5-C6-C7-C8 -101° | 0.3 |
| 3 | C1-S2-C3-S4 68°; S2-C3-S4-S5 77°; C3-S4-S5-C6 -88°; S4-S5-C6-C7 -52°; S5-C6-C7-C8 -67° | 4.0 |
| 4 | C1-S2-C3-S4 -66°; S2-C3-S4-S5 108°; C3-S4-S5-C6 87°; S4-S5-C6-C7 -60°; S5-C6-C7-C8 -76° | 4.9 |
| 5 | C1-S2-C3-S4 -64°; S2-C3-S4-S5 -64°; C3-S4-S5-C6 92°; S4-S5-C6-C7 179°; S5-C6-C7-C8 -92° | 5.8 |